Reaction enthalpies from bond strengths, computed (isolated molecules, 298.15 K, bond dissociation enthalpies in kJ/mol, ±2 kJ/mol)

CCC(C)n1cncn1 + BrBr -> CCBr + CC(Br)n1cncn1: ΔH -12 kJ/mol
  broken: C-C in CCC(C)n1cncn1 353, Br-Br in BrBr 192
  formed: C-Br in CCBr 296, C-Br in CC(Br)n1cncn1 261